Enthalpies of isomers (calculated, isolated molecules, 298.15 K)

C4H5NS (±0.7 kJ/mol):

isomer	ΔH relative to the lowest isomer listed (kJ/mol)
C#C[C@@H]1C[N@@]1S	2
C#C[C@@H]1C[N@]1S	0

C11H13NO3 (±3 kJ/mol):

isomer	ΔH relative to the lowest isomer listed (kJ/mol)
CO/C(CC(=O)O)=N/Cc1ccccc1	127
N[C@@H](C=O)C(=O)OCCc1ccccc1	132
Cc1cc(CCO/C=N/O)ccc1C=O	313
Nc1ccc([C@@H](O)/C=C/C(=O)CO)cc1	186
COC(=O)N1C[C@@H]1c1ccc(OC)cc1	246
CCCC(=O)Nc1cccc(C(=O)O)c1	0
CC(=O)c1cccc(C(=O)OCCN)c1	92
CC(=O)N[C@@H](O)/C=C/Oc1ccccc1	160
C=C[C@@H](N/C=C\OC(C)=O)c1ccco1	299
CC(=O)C[C@@H](Cc1ccncc1)C(=O)O	67
N#CC[C@@H](O)[C@@H](O)COc1ccccc1	187
COc1ccc(C/C(=N\O)C(C)=O)cc1	304

C7H12N2O2 (±0.9 kJ/mol):

isomer	ΔH relative to the lowest isomer listed (kJ/mol)
C[C@@]1(CC(N)=O)C[C@@H]2N[C@@H]2O1	0
C[C@@]1(CC(N)=O)C[C@H]2N[C@H]2O1	1